## Electron affinities of radicals (computed, gas phase, 298.15 K, from a machine-learned potential, ±0.03 eV)

radical	anion	electron affinity (eV)
COC(=O)CNc1cccc(C[NH])c1	COC(=O)CNc1cccc(C[NH-])c1	1.149
COC(=O)[CH]Nc1cccc(N(C)C)c1	COC(=O)[CH-]Nc1cccc(N(C)C)c1	1.291
COC(=O)[CH]Nc1cccc(N)c1	COC(=O)[CH-]Nc1cccc(N)c1	1.292
COC(=O)[CH]Nc1cccc(C2CC2)c1	COC(=O)[CH-]Nc1cccc(C2CC2)c1	1.334
COC(=O)[CH]Nc1cccc(CN)c1	COC(=O)[CH-]Nc1cccc(CN)c1	1.390
COC(=O)[CH]Nc1cccc(CO)c1	COC(=O)[CH-]Nc1cccc(CO)c1	1.451
COC(=O)[CH]Nc1cccc(NC(C)=O)c1	COC(=O)[CH-]Nc1cccc(NC(C)=O)c1	1.502
COC(=O)[CH]Nc1cccc(F)c1	COC(=O)[CH-]Nc1cccc(F)c1	1.515
COC(=O)[CH]Nc1cccc(OC(C)=O)c1	COC(=O)[CH-]Nc1cccc(OC(C)=O)c1	1.525
COC(=O)CNc1cccc([NH])c1	COC(=O)CNc1cccc([NH-])c1	1.629
[CH2]C(=O)Nc1cccc(NCC(=O)OC)c1	[CH2-]C(=O)Nc1cccc(NCC(=O)OC)c1	1.850
COC(=O)C[N]c1cccc(N(C)C)c1	COC(=O)C[N-]c1cccc(N(C)C)c1	1.852
COC(=O)C[N]c1cccc(N)c1	COC(=O)C[N-]c1cccc(N)c1	1.854
COC(=O)C[N]c1cccc(C2CC2)c1	COC(=O)C[N-]c1cccc(C2CC2)c1	1.930
COC(=O)C[N]c1cccc(CN)c1	COC(=O)C[N-]c1cccc(CN)c1	2.028
COC(=O)C[N]c1cccc(CO)c1	COC(=O)C[N-]c1cccc(CO)c1	2.082
[CH2]C(=O)Oc1cccc(NCC(=O)OC)c1	[CH2-]C(=O)Oc1cccc(NCC(=O)OC)c1	2.136
COC(=O)CNc1cccc(C[O])c1	COC(=O)CNc1cccc(C[O-])c1	2.154
COC(=O)C[N]c1cccc(F)c1	COC(=O)C[N-]c1cccc(F)c1	2.161
COC(=O)C[N]c1cccc(NC(C)=O)c1	COC(=O)C[N-]c1cccc(NC(C)=O)c1	2.169
COC(=O)C[N]c1cccc(OC(C)=O)c1	COC(=O)C[N-]c1cccc(OC(C)=O)c1	2.172
COC(=O)CNc1cccc([N]C(C)=O)c1	COC(=O)CNc1cccc([N-]C(C)=O)c1	2.678